**Heats of reaction, computed (isolated molecules, 298.15 K, ±0.019 to 0.04 eV)**

| reaction | heat of reaction (eV) |
| --- | --- |
| CC(=O)Nc1ccc2cc(O)oc2c1 + nitric acid (O[N+](=O)[O-]) -> CC(=O)Nc1cc2oc(O)cc2cc1[N+](=O)[O-] + water (O) | -1.336 |
| CS(=O)C1CCC(C(F)F)CC1 + chlorine (ClCl) -> CS(=O)C1CCC(C(F)(F)Cl)CC1 + hydrogen chloride (Cl) | -1.331 |
| C#Cc1ccc2cccc([N+](=O)[O-])c2c1 + chlorine (ClCl) -> C#Cc1ccc2cccc([N+](=O)[O-])c2c1Cl + hydrogen chloride (Cl) | -0.932 |
| CC(=O)c1cccc(NC(=O)CS)c1 + methane (C) -> ethane (CC) + O=Cc1cccc(NC(=O)CS)c1 | 0.383 |
| C=C(C)CC=N + hydrogen ([H][H]) -> CC(C)CC=N | -1.230 |
| CC(C)c1cnccc1CN + chlorine (ClCl) -> CC(C)(Cl)c1cnccc1CN + hydrogen chloride (Cl) | -1.246 |
| CCCC#CCOC(C)=O + hydrogen ([H][H]) -> CCCC=CCOC(C)=O | -1.782 |
| N=CC=Cc1ccc(N)cc1 + nitric acid (O[N+](=O)[O-]) -> N=CC=Cc1ccc(N)c([N+](=O)[O-])c1 + water (O) | -1.346 |
| CSCC(O)c1ccc(C(F)(F)F)cc1 -> CSC=Cc1ccc(C(F)(F)F)cc1 + water (O) | 0.371 |
| COCCS + chlorine (ClCl) -> COC(Cl)CS + hydrogen chloride (Cl) | -1.504 |
| BrC(CCC1CO1)c1ccncc1 + methane (C) -> BrCc1ccncc1 + CCCC1CO1 | 0.296 |
| C=CC(S)OCC=CC(F)(F)F + chlorine (ClCl) -> C=CC(S)(Cl)OCC=CC(F)(F)F + hydrogen chloride (Cl) | -1.314 |